# Enthalpies of isomers (calculated, gas phase, 298.15 K)

## C13H15ClN3O2PS (±0.3 kcal/mol)

| isomer | relative enthalpy (kcal/mol) |
| --- | --- |
| COc1cccc(SC[C@H](Cl)[P@@](C)c2cnnnc2O)c1 | 0.3 |
| COc1cccc(SC[C@H](Cl)[P@](C)c2cnnnc2O)c1 | 0.0 |

## C5H11N5O2Si (±0.6 kcal/mol)

| isomer | relative enthalpy (kcal/mol) |
| --- | --- |
| C[Si](C)(C)N/C(=N\O)c1nnon1 | 23.2 |
| C[Si](C)(C)O/N=C(\N)c1nnno1 | 0.0 |

## C11H13F3O2 (±0.7 kcal/mol)

| isomer | relative enthalpy (kcal/mol) |
| --- | --- |
| C#C[C@]1(OC(F)(F)F)CCC[C@H](C=O)CC1 | 49.2 |
| OCCCOCc1ccc(C(F)(F)F)cc1 | 12.7 |
| CCOCCc1ccccc1OC(F)(F)F | 10.8 |
| CCc1cccc(CO)c1COC(F)(F)F | 3.3 |
| Cc1c(CCO)ccc(OC(F)(F)F)c1C | 0.0 |

## C6H9N3O (±0.5 kcal/mol)

| isomer | relative enthalpy (kcal/mol) |
| --- | --- |
| CN(C)/C=C/c1ncno1 | 38.7 |
| OCCCc1cncnn1 | 29.8 |
| Cc1nncnc1CCO | 24.1 |
| COc1cc(NN)ccn1 | 24.1 |
| OC[C@H]1Cc2nc[nH]c2N1 | 17.8 |
| COc1cncnc1CN | 15.6 |
| CN(C)c1nccnc1O | 6.5 |
| CCC(=O)n1nccc1N | 0.0 |